# Torsional profiles, calculated (isolated molecules, the rest relaxed at each angle, atoms numbered as in the SMILES, hydrogens last, machine-learned potential, ±0.4 kJ/mol)

## C=C(C)[C@@H](C)F

| C1-C2-C4-C5 angle (degrees) | relative energy (kJ/mol) |
| --- | --- |
| -150 | 8 |
| -120 | 1 |
| -90 | 3 |
| -60 | 11 |
| -30 | 8 |
| 0 | 2 |
| 30 | 5 |
| 60 | 8 |
| 90 | 2 |
| 120 | 0 |
| 150 | 6 |
| 180 | 15 |

## O=C=C/C=C/O

| C2-C3-C4-C5 angle (degrees) | relative energy (kJ/mol) |
| --- | --- |
| -150 | 4 |
| -120 | 9 |
| -90 | 8 |
| -60 | 4 |
| -30 | 5 |
| 0 | 8 |
| 30 | 5 |
| 60 | 4 |
| 90 | 8 |
| 120 | 9 |
| 150 | 4 |
| 180 | 0 |

## FC(F)c1ccc[nH]1

| F1-C2-C4-C5 angle (degrees) | relative energy (kJ/mol) |
| --- | --- |
| -150 | 1 |
| -120 | 0 |
| -90 | 1 |
| -60 | 5 |
| -30 | 5 |
| 0 | 7 |
| 30 | 5 |
| 60 | 5 |
| 90 | 1 |
| 120 | 0 |
| 150 | 1 |
| 180 | 4 |

## SCC#Cc1cccs1

| H10-S1-C2-C3 angle (degrees) | relative energy (kJ/mol) |
| --- | --- |
| -150 | 5 |
| -120 | 7 |
| -90 | 4 |
| -60 | 0 |
| -30 | 2 |
| 0 | 5 |
| 30 | 2 |
| 60 | 0 |
| 90 | 4 |
| 120 | 7 |
| 150 | 5 |
| 180 | 3 |